## Reaction enthalpies from bond strengths (calculated, gas phase, 298.15 K, bond dissociation enthalpies in kJ/mol, from a machine-learned potential, ±2 kJ/mol)

O=C1CC1C(F)(F)F + F (hydrogen fluoride) → FF (fluorine) + O=C1CC1C(F)F; broken F-C in O=C1CC1C(F)(F)F 523.5, F-H in F (hydrogen fluoride) 570.3; formed F-F in FF (fluorine) 160.4, C-H in O=C1CC1C(F)F 419.1; ΔH 1093.8 - 579.5 = 514.3 kJ/mol